Calculated bonds broken and formed (gas phase, 298.15 K, bond dissociation enthalpies in kcal/mol, ±0.5 kcal/mol)

CS(=O)(=O)CC(=O)CCCO + S -> OCS + CCC(=O)CS(C)(=O)=O: ΔH 4.3 kcal/mol
  broken: C-C in CS(=O)(=O)CC(=O)CCCO 88.1, S-H in S 90.9
  formed: C-S in OCS 72.8, C-H in CCC(=O)CS(C)(=O)=O 101.9

C=C(C=CC#CC)Oc1ccccc1 + Cl -> C=C(C=CC#CC)Oc1cccc(Cl)c1 + [H][H]: ΔH 15.1 kcal/mol
  broken: C-H in C=C(C=CC#CC)Oc1ccccc1 112.8, Cl-H in Cl 103.0
  formed: C-Cl in C=C(C=CC#CC)Oc1cccc(Cl)c1 96.6, H-H in [H][H] 104.1

CC(=S)N(C)C + S -> CS + CNC(C)=S: ΔH -2.6 kcal/mol
  broken: C-N in CC(=S)N(C)C 76.9, S-H in S 90.9
  formed: C-S in CS 74.4, N-H in CNC(C)=S 96.0